Proton affinities (computed, isolated molecules, 298.15 K, machine-learned potential, ±0.5 kcal/mol):

**C#CCC(O)(C#N)CCF**

ion formed: atom | proton affinity (kcal/mol)
C#CCC(O)(C#[NH+])CCF: N | 191.7
C#CCC([OH2+])(C#N)CCF: O | 184.5

**COc1csnc1C#N**

COc1cs[nH+]c1C#N: N | 199.5
COc1csnc1C#[NH+]: N | 193.0
C[OH+]c1csnc1C#N: O | 170.8

**CSc1ccccc1C(C)(C)C**

C[SH+]c1ccccc1C(C)(C)C: S | 205.9

**N#CCCc1cccc(C2CC2)c1**

[NH+]#CCCc1cccc(C2CC2)c1: N | 192.9

**CSC(Cl)CO**

C[SH+]C(Cl)CO: S | 195.9
CSC(Cl)C[OH2+]: O | 187.1

**CCS(=O)(=O)NCCc1ccccc1**

CCS(=O)(=[OH+])NCCc1ccccc1: O | 204.8

**Clc1cn[nH]n1**

Clc1cn[nH][nH+]1: N | 192.7
Clc1c[nH+][nH]n1: N | 192.3